## Giraffe cut from germanium, Ge67H78, heated, 1.5 ps at each temperature, computed

temperature (K)	bonds left from before heating	pieces	outcome
300	100%	1	holds its shape
700	100%	1	holds its shape
1100	100%	1	holds its shape
1600	100%	1	holds its shape
2200	99%	1	holds its shape


## Ring cut from diamond, C34H66, heated, 1.5 ps at each temperature

temperature (K)  bonds left from before heating  pieces  outcome
300              100%                            1       holds its shape
700              100%                            1       holds its shape
1100             100%                            1       bends but holds
1600             100%                            1       bends but holds
2200             100%                            1       folds up


## Spider cut from magnesium oxide, Mg15O15, heated, 1.5 ps at each temperature

| temperature (K) | bonds left from before heating | pieces | outcome |
| --- | --- | --- | --- |
| 300 | 100% | 1 | bends but holds |
| 700 | 98% | 1 | bends but holds |
| 1100 | 100% | 1 | bends but holds |
| 1600 | 85% | 1 | rearranges |
| 2200 | 83% | 1 | rearranges |


## Stool cut from silver chloride, Ag16Cl16

Root-mean-square spreads of the atoms along three axes (Å): as cut 3.6 × 3.3 × 2.9, relaxed 2.9 × 2.2 × 2.0

Energy released: 14.5 eV, ±2%

As cut (Å):
Ag (-2.71, -5.42, -8.12); Cl (-2.73, -5.38, -5.41); Ag (-2.70, -5.40, -2.74); Cl (-2.67, -2.65, -8.09); Ag (-2.71, -2.73, -5.41); Cl (-2.66, -2.69, -2.70); Ag (-2.68, -2.69, 0.04); Cl (-2.71, -0.01, 0.01); Ag (-2.71, 2.70, -5.40); Cl (-2.70, 2.68, -2.72); Ag (-2.72, 2.71, -0.04); Cl (-0.01, -2.70, 0.00); Ag (-0.01, 0.01, -0.01); Cl (0.03, 2.66, 0.00); Ag (2.72, -5.41, -8.09); Cl (2.68, -5.39, -5.40); Ag (2.75, -5.39, -2.75); Cl (2.70, -5.43, 0.02); Ag (2.69, -2.73, 0.01); Cl (2.68, -0.00, 0.04); Cl (2.70, 2.74, -8.08); Ag (2.70, 2.67, -5.43); Cl (2.76, 2.72, -2.69); Ag (2.70, 2.69, -0.01); Cl (5.41, -5.38, -8.09); Ag (5.38, -5.40, -5.40); Cl (5.39, -5.38, -2.69); Ag (5.40, -5.41, 0.02); Ag (5.41, 2.69, -8.07); Cl (5.42, 2.68, -5.37); Ag (5.38, 2.70, -2.70); Cl (5.39, 2.72, 0.00)

Relaxed (Å):
Ag 0.16 -2.67 -6.56
Cl -0.78 -4.34 -5.04
Ag -1.68 -3.27 -2.91
Cl -1.73 -0.65 -6.88
Ag -2.59 -0.94 -4.70
Cl -3.51 -1.43 -2.59
Ag -1.68 -2.11 0.09
Cl -1.48 0.26 0.48
Ag 1.02 1.56 -2.63
Cl -1.00 1.84 -3.95
Ag -1.70 0.44 -2.01
Cl -2.05 -4.41 -0.57
Ag 1.08 -0.31 0.09
Cl 2.45 1.61 -0.67
Ag 2.09 -1.70 -4.43
Cl 0.46 -1.60 -2.52
Ag 1.24 -4.58 -3.64
Cl 2.56 -5.12 -1.66
Ag 0.37 -4.51 -0.76
Cl 1.23 -2.63 1.06
Cl 1.58 -1.38 -8.06
Ag 0.31 0.34 -5.87
Cl 2.58 0.74 -4.89
Ag 4.32 1.15 -2.29
Cl 3.21 -3.75 -5.30
Ag 4.97 -2.20 -4.22
Cl 4.76 -1.43 -1.92
Ag 2.84 -2.55 -0.86
Ag 3.75 -1.39 -7.07
Cl 6.07 -1.32 -6.37
Ag 5.84 0.64 -5.02
Cl 5.90 2.49 -3.59


## Wagon cut from silver chloride, Ag35Cl35

Root-mean-square spreads of the atoms along three axes (Å): as cut 6.5 × 4.9 × 2.3, relaxed 4.3 × 2.9 × 2.5

Energy released: 18.8 eV, ±2%


## Windmill cut from silicon, H26Si17, heated, 1.5 ps at each temperature

| temperature (K) | bonds left from before heating | pieces | outcome |
| --- | --- | --- | --- |
| 300 | 100% | 1 | holds its shape |
| 700 | 100% | 1 | holds its shape |
| 1100 | 100% | 1 | holds its shape |
| 1600 | 100% | 1 | holds its shape |
| 2200 | 100% | 1 | holds its shape |